**Bond dissociation enthalpy by substituent (calculated, gas phase, 298.15 K, ±2 kJ/mol)**

| substituent | molecule | product | bond dissociation enthalpy (kJ/mol) |
| --- | --- | --- | --- |
| trimethylsilyl | C[Si](C)(C)CC(=S)OCB(O)O | C[Si](C)(C)CC([O])=S + [CH2]B(O)O | 247.0 |
| H | CC(=S)OCB(O)O | CC([O])=S + [CH2]B(O)O | 247.2 |
| dimethylphosphino | CP(C)CC(=S)OCB(O)O | CP(C)CC([O])=S + [CH2]B(O)O | 248.7 |
| bromo | OB(O)COC(=S)CBr | [CH2]B(O)O + [O]C(=S)CBr | 249.7 |
| 2-hydroxyethyl | OCCCC(=S)OCB(O)O | [O]C(=S)CCCO + [CH2]B(O)O | 255.0 |
| cyanomethyl | N#CCCC(=S)OCB(O)O | N#CCCC([O])=S + [CH2]B(O)O | 260.7 |
| carboxy | O=C(O)CC(=S)OCB(O)O | [O]C(=S)CC(=O)O + [CH2]B(O)O | 273.7 |